## Tautomeric equilibria (calculated, gas phase, 298.15 K, from a machine-learned potential, ±3 kJ/mol)

tautomer A	tautomer B	ΔH (A to B) (kJ/mol)	ΔG (A to B) (kJ/mol)	B at equilibrium (%)
CC(=O)OC(=O)C=CC(O)CC(=O)O	CC(=O)OC(=O)C=CC(O)C=C(O)O	96.1	96.4	<1
CC(=O)OC(=O)C=CC(O)CC(=O)O	C=C(O)OC(=O)C=CC(O)CC(=O)O	73.8	74.3	<1
CC(=O)OC(=O)C=CC(O)CC(=O)O	C=C(O)OC(=O)C=CC(O)C=C(O)O	181.6	183.7	<1
CC(=O)OCSCO	C=C(O)OCSCO	122.1	123.3	<1